Computed positions (Å) and forces (kJ/mol/Å, ±0.9), distorted molecules. Atoms in the order of the SMILES, hydrogens last

C=C[C@H](COC)[S@@](C)=O

Energy above the relaxed shape: 349.1 kJ/mol

atom x y z Fx Fy Fz
C1 1.714 -1.344 -2.162 65.3 440.9 965.5
C2 1.200 -0.551 -1.024 -109.2 -384.5 -827.9
C3 -0.239 -0.068 -1.108 150.3 144.7 63.3
C4 -0.271 1.218 -0.301 -273.1 -81.8 410.7
O5 0.294 1.043 1.163 -40.6 16.4 -302.5
C6 0.151 2.249 1.883 -342.7 -734.0 630.6
S7 -1.495 -1.369 -0.584 -68.5 325.3 -181.4
C8 -0.678 -1.810 0.858 -56.1 -310.5 -109.2
O9 -2.715 -0.514 -0.221 148.3 -151.0 -10.2
H10 1.166 -1.424 -2.914 -436.5 -62.8 -633.6
H11 2.666 -1.715 -2.163 211.0 -93.6 15.9
H12 1.712 -0.656 -0.179 167.7 42.4 342.6
H13 -0.596 0.425 -2.044 50.7 -135.2 -13.3
H14 -1.392 1.418 -0.130 144.0 16.6 -20.7
H15 0.198 2.056 -0.766 56.4 30.8 -36.0
H16 -0.926 2.430 2.084 39.2 8.9 -17.3
H17 0.528 2.999 1.468 352.2 609.6 -325.6
H18 0.598 1.973 2.994 -74.9 106.1 -276.2
H19 -0.673 -1.082 1.524 32.8 332.7 270.0
H20 -1.397 -2.515 1.145 -105.3 -122.6 119.7
H21 0.211 -2.391 0.814 88.9 1.6 -64.5

O=C1OC[C@H]1Br

Energy above the relaxed shape: 25.6 kJ/mol

atom x y z Fx Fy Fz
O1 -0.930 -1.220 1.780 -82.4 -187.5 232.6
C2 -0.644 -0.597 0.858 152.5 188.1 -214.6
O3 -1.349 0.383 0.230 -80.3 25.5 -22.0
C4 -0.255 0.700 -0.658 -124.2 -77.3 -285.5
C5 0.585 -0.357 -0.064 48.4 -231.7 16.0
Br6 2.143 0.201 0.830 66.0 24.7 45.3
H7 -0.512 0.522 -1.762 9.2 16.1 155.7
H8 0.045 1.694 -0.554 56.3 137.7 39.4
H9 0.874 -1.261 -0.664 -45.7 104.4 33.2

O=C(O)CC1=CCC1

Energy above the relaxed shape: 775.5 kJ/mol

atom x y z Fx Fy Fz
O1 -0.246 2.197 0.802 543.2 -537.0 182.7
C2 0.901 1.336 1.193 -755.2 817.5 -237.9
O3 1.752 2.009 1.875 284.3 -74.6 177.8
C4 1.204 0.028 0.638 -298.1 -53.0 337.2
C5 0.115 -0.349 -0.277 -271.2 -899.3 856.6
C6 -0.737 -1.737 0.199 185.4 1543.0 -1472.1
C7 -1.617 -1.294 -1.371 590.1 -293.8 197.1
C8 -0.547 -0.200 -1.458 -417.3 437.7 -193.8
H9 1.536 2.865 2.290 -89.9 -70.6 -97.6
H10 1.411 -0.634 1.606 -37.1 73.8 -251.2
H11 1.970 0.193 0.047 469.4 44.6 -216.0
H12 -0.781 -2.320 0.849 -63.8 -883.9 992.5
H13 -2.611 -1.079 -1.257 -215.0 55.0 -2.7
H14 -1.261 -2.141 -2.002 -122.4 58.0 10.0
H15 -1.062 0.871 -1.552 98.2 -177.4 11.2
H16 0.222 -0.192 -2.140 99.4 -40.1 -293.5